# Reaction enthalpies from bond strengths, computed (gas phase, 298.15 K, bond dissociation enthalpies in kcal/mol, ±0.6 kcal/mol)

CC(=O)Oc1ccc(CO)[nH]1 + chlorine (ClCl) -> CC(=O)Oc1cc(Cl)c(CO)[nH]1 + hydrogen chloride (Cl)
Broken: C-H in CC(=O)Oc1ccc(CO)[nH]1 119.5, Cl-Cl in chlorine (ClCl) 57.8
Formed: C-Cl in CC(=O)Oc1cc(Cl)c(CO)[nH]1 101.8, H-Cl in hydrogen chloride (Cl) 103.0
ΔH = 177.3 - 204.8 = -27.5 kcal/mol

CC(=O)Oc1ccc(Oc2ccccc2)[nH]1 + methane (C) -> acetone (CC(C)=O) + Oc1ccc(Oc2ccccc2)[nH]1
Broken: C-O in CC(=O)Oc1ccc(Oc2ccccc2)[nH]1 55.0, C-H in methane (C) 104.7
Formed: C-C in acetone (CC(C)=O) 84.2, O-H in Oc1ccc(Oc2ccccc2)[nH]1 64.4
ΔH = 159.7 - 148.6 = 11.1 kcal/mol